Proton affinities, computed (isolated molecules, 298.15 K, machine-learned potential, ±1.8 kJ/mol):

C[Si](C)(C)NC(N)=S

ion formed: atom, proton affinity (kJ/mol)
C[Si](C)(C)NC(N)=[SH+]: S, 927

N#CCNC(=S)NO

N#CCNC(=[SH+])NO: S, 860

N#CNC(N)=S

N#CNC(N)=[SH+]: S, 824
[NH+]#CNC(N)=S: N, 788

NC(=S)NBr

NC(=[SH+])NBr: S, 877